## Bond dissociation enthalpy by substituent, calculated (gas phase, 298.15 K, ±0.5 kcal/mol)

substituent: molecule, product, bond dissociation enthalpy (kcal/mol)
amino: Nc1ccnc(C(F)(F)F)n1, Nc1[c]cnc(C(F)(F)F)n1 + [H], 114.7
formyl: O=Cc1ccnc(C(F)(F)F)n1, O=Cc1[c]cnc(C(F)(F)F)n1 + [H], 117.0
aminomethyl: NCc1ccnc(C(F)(F)F)n1, NCc1[c]cnc(C(F)(F)F)n1 + [H], 115.2
methylsulfonyl: CS(=O)(=O)c1ccnc(C(F)(F)F)n1, CS(=O)(=O)c1[c]cnc(C(F)(F)F)n1 + [H], 117.6
H: FC(F)(F)c1ncccn1, FC(F)(F)c1nc[c]cn1 + [H], 115.1

vinyl: C=CCCC(Br)NC(C)=O, C=CCC[C](Br)NC(C)=O + [H], 96.6
isopropenyl: C=C(C)CCC(Br)NC(C)=O, C=C(C)CC[C](Br)NC(C)=O + [H], 96.1
formyl: CC(=O)NC(Br)CCC=O, CC(=O)N[C](Br)CCC=O + [H], 96.8
amino: CC(=O)NC(Br)CCN, CC(=O)N[C](Br)CCN + [H], 98.2
H: CCC(Br)NC(C)=O, CC[C](Br)NC(C)=O + [H], 96.6

benzyl: C#Cc1cocc1Cc1ccccc1, C#Cc1co[c]c1Cc1ccccc1 + [H], 120.6
bromo: C#Cc1cocc1Br, C#Cc1co[c]c1Br + [H], 121.7
methylsulfonyl: C#Cc1cocc1S(C)(=O)=O, C#Cc1co[c]c1S(C)(=O)=O + [H], 122.4
phenyl: C#Cc1cocc1-c1ccccc1, C#Cc1co[c]c1-c1ccccc1 + [H], 120.1
acetoxy: C#Cc1cocc1OC(C)=O, C#Cc1co[c]c1OC(C)=O + [H], 121.3